## Conformers of C[C@H](CN)c1nncs1 (calculated, gas phase, atoms numbered as in the SMILES, hydrogens last, from a machine-learned potential, ±0.4 kJ/mol)

| conformer | shape | ΔE (kJ/mol) |
| --- | --- | --- |
| 1 | C1-C2-C3-N4 -61°; C2-C3-N4-H16 -79°; C1-C2-C5-N6 133° | 0.00 |
| 2 | C1-C2-C3-N4 -59°; C2-C3-N4-H16 -163°; C1-C2-C5-N6 -102° | 0.67 |
| 3 | C1-C2-C3-N4 177°; C2-C3-N4-H16 59°; C1-C2-C5-N6 -129° | 1.18 |
| 4 | C1-C2-C3-N4 171°; C2-C3-N4-H16 176°; C1-C2-C5-N6 -122° | 4.45 |
| 5 | C1-C2-C3-N4 -179°; C2-C3-N4-H16 -62°; C1-C2-C5-N6 -105° | 4.70 |